Calculated positions (Å), a relaxed molecule. Atoms in no particular order

atom x y z
H1 -2.158 -1.688 -0.730
O2 2.676 0.560 -1.885
H3 3.396 0.854 -0.354
H4 -0.241 1.756 0.620
N5 -1.020 -0.037 -0.139
H6 -2.511 -1.127 0.918
C7 -2.253 -0.804 -0.101
C8 0.097 -0.841 0.336
C9 1.394 -0.185 -0.026
H10 0.074 -1.008 1.422
O11 3.344 0.785 0.624
H12 -1.967 1.779 0.249
N13 2.173 0.176 0.942
H14 0.037 -1.816 -0.153
H15 0.897 -0.352 -2.146
H16 -1.381 0.950 1.708
C17 -1.159 1.175 0.655
C18 1.667 0.019 -1.458
H19 -3.070 -0.195 -0.483

Bonds of each atom but hydrogen, with their lengths:
O2: C18 1.222
N5: C7 1.453, C8 1.456, C17 1.456
C7: H1 1.089, N5 1.453, H6 1.100, H19 1.088
C8: N5 1.456, C9 1.498, H10 1.099, H14 1.092
C9: C8 1.498, N13 1.294, C18 1.472
O11: H3 0.982, N13 1.358
N13: C9 1.294, O11 1.358
C17: H4 1.087, N5 1.456, H12 1.087, H16 1.099
C18: O2 1.222, C9 1.472, H15 1.097

Double bonds: O2=C18, C9=N13

C9=N13 Z: C18 and O11 on the same side

SMILES: CN(C)C/C(C=O)=N/O

Atoms in the order of the SMILES: C17, N5, C7, C8, C9, C18, O2, N13, O11